Effects of one substituent, calculated (gas phase, 298.15 K, ±0.5 kcal/mol)

**Bond dissociation enthalpy**

substituent	molecule	product	bond dissociation enthalpy (kcal/mol)
fluoro	FC1CCCCC1	FC1[CH]CCCC1 + [H]	100.2
2-furyl	c1coc(C2CCCCC2)c1	[CH]1CCCCC1c1ccco1 + [H]	99.8
dimethylphosphino	CP(C)C1CCCCC1	CP(C)C1[CH]CCCC1 + [H]	99.1
hydroxy	OC1CCCCC1	OC1[CH]CCCC1 + [H]	99.7
methylsulfinyl	CS(=O)C1CCCCC1	CS(=O)C1[CH]CCCC1 + [H]	96.9
chloromethyl	ClCC1CCCCC1	ClCC1[CH]CCCC1 + [H]	99.4
4-methylphenyl	Cc1ccc(C2CCCCC2)cc1	Cc1ccc(C2[CH]CCCC2)cc1 + [H]	98.9
methylthio	CSC1CCCCC1	CSC1[CH]CCCC1 + [H]	98.9
formyl	O=CC1CCCCC1	O=CC1[CH]CCCC1 + [H]	99.4
phenoxy	c1ccc(OC2CCCCC2)cc1	[CH]1CCCCC1Oc1ccccc1 + [H]	99.4
methyl	CC1CCCCC1	CC1[CH]CCCC1 + [H]	99.2
methoxycarbonyl	COC(=O)C1CCCCC1	COC(=O)C1[CH]CCCC1 + [H]	99.7
acetamido	CC(=O)NC1CCCCC1	CC(=O)NC1[CH]CCCC1 + [H]	99.5
ethyl	CCC1CCCCC1	CCC1[CH]CCCC1 + [H]	99.0
bromo	BrC1CCCCC1	BrC1[CH]CCCC1 + [H]	96.2
4-methoxyphenyl	COc1ccc(C2CCCCC2)cc1	COc1ccc(C2[CH]CCCC2)cc1 + [H]	98.9
carboxymethyl	O=C(O)CC1CCCCC1	O=C(O)CC1[CH]CCCC1 + [H]	99.3
acetoxy	CC(=O)OC1CCCCC1	CC(=O)OC1[CH]CCCC1 + [H]	100.2
propargyl	C#CCC1CCCCC1	C#CCC1[CH]CCCC1 + [H]	99.3
nitro	O=[N+]([O-])C1CCCCC1	O=[N+]([O-])C1[CH]CCCC1 + [H]	99.7
hydroxymethyl	OCC1CCCCC1	OCC1[CH]CCCC1 + [H]	99.2
phenyl	c1ccc(C2CCCCC2)cc1	[CH]1CCCCC1c1ccccc1 + [H]	98.9
4-cyanophenyl	N#Cc1ccc(C2CCCCC2)cc1	N#Cc1ccc(C2[CH]CCCC2)cc1 + [H]	98.9
cyanomethyl	N#CCC1CCCCC1	N#CCC1[CH]CCCC1 + [H]	99.5
trimethylsilyl	C[Si](C)(C)C1CCCCC1	C[Si](C)(C)C1[CH]CCCC1 + [H]	98.0
aminomethyl	NCC1CCCCC1	NCC1[CH]CCCC1 + [H]	99.1
silyl	[SiH3]C1CCCCC1	[SiH3]C1[CH]CCCC1 + [H]	97.8
tert-butyl	CC(C)(C)C1CCCCC1	CC(C)(C)C1[CH]CCCC1 + [H]	98.3
ethynyl	C#CC1CCCCC1	C#CC1[CH]CCCC1 + [H]	100.0
isopropyl	CC(C)C1CCCCC1	CC(C)C1[CH]CCCC1 + [H]	98.6
4-nitrophenyl	O=[N+]([O-])c1ccc(C2CCCCC2)cc1	O=[N+]([O-])c1ccc(C2[CH]CCCC2)cc1 + [H]	99.0
isopropenyl	C=C(C)C1CCCCC1	C=C(C)C1[CH]CCCC1 + [H]	99.0
carbamoyl	NC(=O)C1CCCCC1	NC(=O)C1[CH]CCCC1 + [H]	99.4
mercapto	SC1CCCCC1	SC1[CH]CCCC1 + [H]	98.8
4-chlorophenyl	Clc1ccc(C2CCCCC2)cc1	Clc1ccc(C2[CH]CCCC2)cc1 + [H]	99.0
4-fluorophenyl	Fc1ccc(C2CCCCC2)cc1	Fc1ccc(C2[CH]CCCC2)cc1 + [H]	98.9
amino	NC1CCCCC1	NC1[CH]CCCC1 + [H]	99.8
oxiranyl	C1CCC(C2CO2)CC1	[CH]1CCCCC1C1CO1 + [H]	99.5
methoxy	COC1CCCCC1	COC1[CH]CCCC1 + [H]	99.6
benzyl	c1ccc(CC2CCCCC2)cc1	[CH]1CCCCC1Cc1ccccc1 + [H]	99.3

substituent	molecule	product	bond dissociation enthalpy (kcal/mol)
dimethylamino	CN(C)c1nc(C2CC2)c[nH]1	CN(C)C1=NC(C2CC2)=C[N]1 + [H]	74.1
methylthio	CSc1nc(C2CC2)c[nH]1	CSC1=NC(C2CC2)=C[N]1 + [H]	83.0
amino	Nc1nc(C2CC2)c[nH]1	NC1=NC(C2CC2)=C[N]1 + [H]	77.1
chloro	Clc1nc(C2CC2)c[nH]1	ClC1=NC(C2CC2)=C[N]1 + [H]	85.0
nitro	O=[N+]([O-])c1nc(C2CC2)c[nH]1	O=[N+]([O-])C1=NC(C2CC2)=C[N]1 + [H]	92.9
acetoxy	CC(=O)Oc1nc(C2CC2)c[nH]1	CC(=O)OC1=NC(C2CC2)=C[N]1 + [H]	89.2
H	c1nc(C2CC2)c[nH]1	C1=NC(C2CC2)=C[N]1 + [H]	89.1
vinyl	C=Cc1nc(C2CC2)c[nH]1	C=CC1=NC(C2CC2)=C[N]1 + [H]	85.4
isopropyl	CC(C)c1nc(C2CC2)c[nH]1	CC(C)C1=NC(C2CC2)=C[N]1 + [H]	88.8
aminomethyl	NCc1nc(C2CC2)c[nH]1	NCC1=NC(C2CC2)=C[N]1 + [H]	90.4
trifluoromethyl	FC(F)(F)c1nc(C2CC2)c[nH]1	FC(F)(F)C1=NC(C2CC2)=C[N]1 + [H]	90.7
tert-butyl	CC(C)(C)c1nc(C2CC2)c[nH]1	CC(C)(C)C1=NC(C2CC2)=C[N]1 + [H]	88.2
benzyl	c1ccc(Cc2nc(C3CC3)c[nH]2)cc1	C1=C(C2CC2)N=C(Cc2ccccc2)[N]1 + [H]	89.7
cyano	N#Cc1nc(C2CC2)c[nH]1	N#CC1=NC(C2CC2)=C[N]1 + [H]	89.2
methoxycarbonyl	COC(=O)c1nc(C2CC2)c[nH]1	COC(=O)C1=NC(C2CC2)=C[N]1 + [H]	94.6
mercapto	Sc1nc(C2CC2)c[nH]1	SC1=NC(C2CC2)=C[N]1 + [H]	81.7
phenyl	c1ccc(-c2nc(C3CC3)c[nH]2)cc1	C1=C(C2CC2)N=C(c2ccccc2)[N]1 + [H]	84.8
acetyl	CC(=O)c1nc(C2CC2)c[nH]1	CC(=O)C1=NC(C2CC2)=C[N]1 + [H]	95.6
ethynyl	C#Cc1nc(C2CC2)c[nH]1	C#CC1=NC(C2CC2)=C[N]1 + [H]	87.1
hydroxymethyl	OCc1nc(C2CC2)c[nH]1	OCC1=NC(C2CC2)=C[N]1 + [H]	88.5
acetamido	CC(=O)Nc1nc(C2CC2)c[nH]1	CC(=O)NC1=NC(C2CC2)=C[N]1 + [H]	86.1
cyclopropyl	c1[nH]c(C2CC2)nc1C1CC1	C1=C(C2CC2)N=C(C2CC2)[N]1 + [H]	86.3
methylsulfonyl	CS(=O)(=O)c1nc(C2CC2)c[nH]1	CS(=O)(=O)C1=NC(C2CC2)=C[N]1 + [H]	95.4
fluoro	Fc1nc(C2CC2)c[nH]1	FC1=NC(C2CC2)=C[N]1 + [H]	84.9
carboxy	O=C(O)c1nc(C2CC2)c[nH]1	O=C(O)C1=NC(C2CC2)=C[N]1 + [H]	97.4
methoxy	COc1nc(C2CC2)c[nH]1	COC1=NC(C2CC2)=C[N]1 + [H]	83.3
hydroxy	Oc1nc(C2CC2)c[nH]1	OC1=NC(C2CC2)=C[N]1 + [H]	83.4
formyl	O=Cc1nc(C2CC2)c[nH]1	O=CC1=NC(C2CC2)=C[N]1 + [H]	96.4
ethyl	CCc1nc(C2CC2)c[nH]1	CCC1=NC(C2CC2)=C[N]1 + [H]	88.4
bromo	Brc1nc(C2CC2)c[nH]1	BrC1=NC(C2CC2)=C[N]1 + [H]	85.6
methyl	Cc1nc(C2CC2)c[nH]1	CC1=NC(C2CC2)=C[N]1 + [H]	86.5
carbamoyl	NC(=O)c1nc(C2CC2)c[nH]1	NC(=O)C1=NC(C2CC2)=C[N]1 + [H]	96.2

**Proton affinity**

substituent	molecule	product	proton affinity (kcal/mol)
ethyl	CCCC(=O)OCN	CCCC(=[OH+])OCN	207.1
ethynyl	C#CCC(=O)OCN	C#CCC(=[OH+])OCN	202.5
vinyl	C=CCC(=O)OCN	C=CCC(=[OH+])OCN	204.6
bromo	NCOC(=O)CBr	NCOC(=[OH+])CBr	200.9
acetoxy	CC(=O)OCC(=O)OCN	CC(=O)OCC(=[OH+])OCN	206.4
isopropyl	CC(C)CC(=O)OCN	CC(C)CC(=[OH+])OCN	207.9
methylthio	CSCC(=O)OCN	CSCC(=[OH+])OCN	206.6
methyl	CCC(=O)OCN	CCC(=[OH+])OCN	206.0
phenyl	NCOC(=O)Cc1ccccc1	NCOC(=[OH+])Cc1ccccc1	208.4
cyclopropyl	NCOC(=O)CC1CC1	NCOC(=[OH+])CC1CC1	208.0
tert-butyl	CC(C)(C)CC(=O)OCN	CC(C)(C)CC(=[OH+])OCN	208.9
nitroamino	NCOC(=O)CN[N+](=O)[O-]	NCOC(=[OH+])CN[N+](=O)[O-]	199.0
mercapto	NCOC(=O)CS	NCOC(=[OH+])CS	203.6
H	CC(=O)OCN	CC(=[OH+])OCN	205.2
chloro	NCOC(=O)CCl	NCOC(=[OH+])CCl	199.3